**Conformers (computed, gas phase, atoms numbered as in the SMILES, hydrogens last, ±0.004 eV)**

CO[C@@]1(B(O)O)[C@@H](S)[C@](C)(O)C[C@@H]2CCCC[C@@H]21:

| conformer | shape | relative energy (eV) |
| --- | --- | --- |
| 1 | C1-O2-C3-B4 -59°; O2-C3-B4-O5 122°; C3-B4-O5-H22 -173°; C3-B4-O6-H23 -3°; C3-C7-S8-H25 -17°; O2 on C3 equatorial; B4 on C3 axial; S8 on C7 axial; C10 on C9 equatorial; O11 on C9 axial; C14 on C13 axial; C17 on C18 equatorial; C12 on C13 equatorial; C3 on C18 axial; hydrogen bond O11-H···O5 1.95 Å | 0.000 |
| 2 | C1-O2-C3-B4 41°; O2-C3-B4-O5 94°; C3-B4-O5-H22 -4°; C3-B4-O6-H23 177°; C3-C7-S8-H25 43° | 0.041 |

CO[C@@]1(B(O)O)[C@@H]2CCCC[C@@H]2C[C@@](C)(O)[C@@H]1S:

| conformer | shape | relative energy (eV) |
| --- | --- | --- |
| 1 | C1-O2-C3-B4 -70°; O2-C3-B4-O5 137°; C3-B4-O5-H22 -178°; C3-B4-O6-H23 6°; C13-C14-O16-H39 -68°; O2 on C3 axial; B4 on C3 equatorial; C8 on C7 axial; C11 on C12 equatorial; C15 on C14 equatorial; O16 on C14 axial; S18 on C17 axial; C3 on C7 equatorial; C13 on C12 axial; hydrogen bond O6-H···O2 2.26 Å | 0.000 |
| 2 | C1-O2-C3-B4 68°; O2-C3-B4-O5 -89°; C3-B4-O5-H22 174°; C3-B4-O6-H23 4°; C13-C14-O16-H39 -67°; O2 on C3 axial; B4 on C3 equatorial; C8 on C7 axial; C11 on C12 equatorial; C15 on C14 equatorial; O16 on C14 axial; S18 on C17 axial; C3 on C7 equatorial; C13 on C12 axial | 0.025 |
| 3 | C1-O2-C3-B4 -65°; O2-C3-B4-O5 112°; C3-B4-O5-H22 -177°; C3-B4-O6-H23 179°; C13-C14-O16-H39 81°; hydrogen bond O16-H···O2 1.81 Å | 0.120 |
| 4 | C1-O2-C3-B4 71°; O2-C3-B4-O5 90°; C3-B4-O5-H22 -172°; C3-B4-O6-H23 176°; C13-C14-O16-H39 -61°; O2 on C3 axial; B4 on C3 equatorial; C8 on C7 axial; C11 on C12 equatorial; C15 on C14 equatorial; O16 on C14 axial; S18 on C17 axial; C3 on C7 equatorial; C13 on C12 axial | 0.160 |
| 5 | C1-O2-C3-B4 -64°; O2-C3-B4-O5 115°; C3-B4-O5-H22 -176°; C3-B4-O6-H23 178°; C13-C14-O16-H39 -68°; O2 on C3 axial; B4 on C3 equatorial; C8 on C7 axial; C11 on C12 equatorial; C15 on C14 equatorial; O16 on C14 axial; S18 on C17 axial; C3 on C7 equatorial; C13 on C12 axial | 0.220 |

CO[C@@]1(B(O)O)[C@@H]2CCCC[C@@H]2C[C@](C)(O)[C@@H]1S:

| conformer | shape | relative energy (eV) |
| --- | --- | --- |
| 1 | C1-O2-C3-B4 54°; O2-C3-B4-O5 48°; C3-B4-O5-H22 179°; C3-B4-O6-H23 -8°; C13-C14-O16-H39 -54°; O2 on C3 axial; B4 on C3 equatorial; C8 on C7 axial; C11 on C12 equatorial; C15 on C14 axial; O16 on C14 equatorial; S18 on C17 axial; C3 on C7 equatorial; C13 on C12 axial | 0.000 |
| 2 | C1-O2-C3-B4 166°; O2-C3-B4-O5 -174°; C3-B4-O5-H22 180°; C3-B4-O6-H23 -6°; C13-C14-O16-H39 -56°; hydrogen bond O6-H···O2 1.98 Å; hydrogen bond O16-H···O5 1.93 Å | 0.062 |
| 3 | C1-O2-C3-B4 54°; O2-C3-B4-O5 48°; C3-B4-O5-H22 179°; C3-B4-O6-H23 -9°; C13-C14-O16-H39 -52° | 0.219 |
| 4 | C1-O2-C3-B4 -68°; O2-C3-B4-O5 -41°; C3-B4-O5-H22 6°; C3-B4-O6-H23 -179°; C13-C14-O16-H39 -62° | 0.250 |
| 5 | C1-O2-C3-B4 -67°; O2-C3-B4-O5 -34°; C3-B4-O5-H22 -7°; C3-B4-O6-H23 177°; C13-C14-O16-H39 45° | 0.266 |